Calculated positions (Å), a relaxed molecule. Atoms in no particular order

H1: at (1.079, -1.493, -0.297)
H2: at (0.398, -0.038, 1.721)
Cl3: at (-1.874, -0.311, 1.293)
H4: at (0.721, -0.923, -1.925)
H5: at (-0.580, -1.524, -0.896)
C6: at (0.135, 0.456, -0.379)
H7: at (1.063, 1.026, -0.439)
C8: at (0.348, -0.956, -0.903)
Br9: at (-0.376, 2.301, 1.727)
H10: at (-0.611, 0.986, -0.971)
C11: at (-0.301, 0.474, 1.069)

Bonds of each atom but hydrogen, with their lengths:
Cl3: C11 1.772
C6: H7 1.091, C8 1.521, H10 1.090, C11 1.512
C8: H1 1.091, H4 1.088, H5 1.088, C6 1.521
Br9: C11 1.943
C11: H2 1.084, Cl3 1.772, C6 1.512, Br9 1.943

C11 [C@H]: H2, Cl3, Br9 anticlockwise seen from C6

SMILES: CC[C@H](Cl)Br

Atoms in the order of the SMILES: C8, C6, C11, Cl3, Br9